## Dissociation curves, calculated (isolated molecules, molecules kept rigid in the shapes that they have in contact, zero with the same shapes far apart, ±0.4 kJ/mol)

### OB(O)CCF and N, H···N

| distance (Å) | energy (kJ/mol) |
| --- | --- |
| 1.45 | -12 |
| 1.65 | -35 |
| 1.85 | -40 |
| 2.05 | -38 |
| 2.25 | -32 |
| 2.55 | -24 |
| 2.85 | -17 |
| 3.35 | -9 |
| 3.85 | -5 |
| 4.85 | -2 |
| 5.85 | -1 |
| 7.85 | 0 |

### CC(=O)[O-] and N#Cc1ccccc1, O···H

| distance (Å) | energy (kJ/mol) |
| --- | --- |
| 1.67 | -53 |
| 1.87 | -77 |
| 2.07 | -82 |
| 2.27 | -79 |
| 2.47 | -73 |
| 2.77 | -62 |
| 3.07 | -53 |
| 3.57 | -41 |
| 4.07 | -32 |
| 5.07 | -21 |
| 6.07 | -15 |
| 8.07 | -9 |

### C=C=CCCN and CC#N, N···C

| distance (Å) | energy (kJ/mol) |
| --- | --- |
| 2.75 | -12 |
| 2.95 | -21 |
| 3.15 | -23 |
| 3.35 | -22 |
| 3.55 | -19 |
| 3.85 | -15 |
| 4.15 | -12 |
| 4.65 | -8 |
| 5.15 | -5 |
| 6.15 | -3 |
| 7.15 | -2 |
| 9.15 | -1 |

### CCOC(C)=N and c1ccncc1, C···N

| distance (Å) | energy (kJ/mol) |
| --- | --- |
| 2.82 | -8 |
| 3.02 | -17 |
| 3.22 | -19 |
| 3.42 | -18 |
| 3.62 | -16 |
| 3.92 | -12 |
| 4.22 | -9 |
| 4.72 | -5 |
| 5.22 | -3 |
| 6.22 | -1 |
| 7.22 | -1 |
| 9.22 | 0 |